Molecules relaxed and distorted, calculated positions (Å). Atoms in the order of the SMILES, hydrogens last

**C[S@](=O)/C=C\C=N\c1ccc(N)cc1**

6512 meV higher:
atom x y z
C1 -2.367 -3.953 -2.016
S2 -2.029 -3.526 -0.316
O3 -2.537 -2.178 -0.243
C4 -0.344 -3.671 -0.617
C5 0.624 -2.590 -0.502
C6 0.328 -1.273 0.051
N7 1.348 -0.349 -0.076
C8 1.033 0.870 0.429
C9 2.247 1.511 0.854
C10 2.106 2.922 1.352
C11 0.825 3.524 1.147
N12 0.961 4.804 1.706
C13 -0.153 2.863 0.602
C14 -0.122 1.595 0.156
H15 -2.032 -5.062 -2.171
H16 -3.519 -4.095 -2.139
H17 -2.111 -3.492 -2.730
H18 -0.009 -4.586 -0.993
H19 1.638 -2.858 -0.717
H20 -0.737 -0.926 0.305
H21 3.182 1.059 1.014
H22 2.924 3.469 1.719
H23 1.599 5.553 1.599
H24 -0.089 5.385 1.099
H25 -1.339 3.541 0.613
H26 -0.966 1.061 -0.022

Relaxed:
atom x y z
C1 -2.489 -4.031 -2.038
S2 -2.076 -3.506 -0.366
O3 -2.504 -2.093 -0.250
C4 -0.323 -3.601 -0.594
C5 0.575 -2.623 -0.402
C6 0.320 -1.247 0.000
N7 1.320 -0.444 0.037
C8 1.099 0.901 0.396
C9 2.193 1.609 0.893
C10 2.071 2.935 1.278
C11 0.850 3.600 1.144
N12 0.709 4.922 1.569
C13 -0.240 2.900 0.621
C14 -0.120 1.571 0.252
H15 -2.118 -5.040 -2.207
H16 -3.575 -4.016 -2.100
H17 -2.054 -3.324 -2.740
H18 0.001 -4.601 -0.858
H19 1.623 -2.854 -0.557
H20 -0.694 -0.964 0.262
H21 3.140 1.096 0.980
H22 2.927 3.464 1.676
H23 1.564 5.453 1.561
H24 -0.035 5.425 1.116
H25 -1.189 3.409 0.497
H26 -0.975 1.064 -0.173

**NCCC(=S)OCC1CC1**

Relaxed:
atom x y z
N1 2.617 -0.982 -1.971
C2 1.819 -0.169 -2.875
C3 0.393 0.143 -2.401
C4 0.392 0.846 -1.074
S5 1.044 2.325 -0.828
O6 -0.172 0.089 -0.138
C7 -0.232 0.599 1.209
C8 -0.909 -0.430 2.047
C9 -2.407 -0.502 2.027
C10 -1.699 0.043 3.235
H11 2.797 -0.479 -1.112
H12 2.128 -1.832 -1.724
H13 1.753 -0.682 -3.835
H14 2.346 0.769 -3.041
H15 -0.094 0.788 -3.133
H16 -0.182 -0.780 -2.308
H17 0.784 0.813 1.540
H18 -0.788 1.538 1.199
H19 -0.375 -1.363 2.158
H20 -2.925 0.199 1.389
H21 -2.867 -1.475 2.102
H22 -1.750 1.107 3.410
H23 -1.674 -0.564 4.127

1693 meV higher:
atom x y z
N1 2.587 -1.005 -1.951
C2 1.841 -0.251 -2.880
C3 0.419 0.166 -2.371
C4 0.427 0.864 -1.096
S5 1.027 2.306 -0.843
O6 -0.207 0.167 -0.179
C7 -0.270 0.498 1.225
C8 -0.984 -0.511 2.048
C9 -2.401 -0.448 1.983
C10 -1.676 0.045 3.169
H11 2.738 -0.422 -1.058
H12 2.156 -1.858 -1.740
H13 1.792 -0.631 -3.810
H14 2.308 0.821 -3.044
H15 -0.127 0.839 -3.125
H16 -0.131 -0.828 -2.373
H17 0.855 0.772 1.519
H18 -0.767 1.582 1.238
H19 -0.349 -1.414 2.084
H20 -2.976 0.208 1.394
H21 -2.887 -1.453 2.100
H22 -1.689 1.135 3.401
H23 -1.661 -0.491 4.134